Geometry of C(=N\c1ccccn1)/[C@@H]1CCC[C@@H]2CCC[C@@H]21, C15H20N2, computed (gas phase, Å, at the energy minimum)

Rotational constants (GHz): 1.151, 0.224, 0.199

37
C(=N\c1ccccn1)/[C@@H]1CCC[C@@H]2CCC[C@@H]21 C15H20N2
N -3.0946 0.1495 1.3976
C -2.0661 0.1899 2.2459
H 3.3599 -1.7272 -0.0023
H -1.5110 -1.3097 0.3312
H -0.9787 0.8628 -1.6004
H 2.1344 -1.8308 -2.3340
H 3.9867 -0.1798 0.5384
H -3.6208 0.9589 5.1461
H 0.4898 1.4364 -0.8492
H -1.3266 0.5273 4.2253
C 1.5496 -0.0447 -3.4505
H 0.8390 -2.1588 0.1167
H 2.4423 0.2528 -4.0014
C 0.1068 0.7783 -1.6292
C 3.0323 -0.1233 -1.3980
C -0.6353 -0.8195 0.7666
H -5.5653 0.8757 3.5652
C 0.5618 -0.6699 -1.3783
C -4.5583 0.6826 3.2269
C -4.3115 0.3946 1.8925
C 0.6966 1.1616 -3.0065
C -3.4761 0.7295 4.0999
H -5.1248 0.3634 1.1788
N -0.7584 -0.0363 1.7639
H 3.9611 -0.2822 -1.9494
H 1.3104 2.0574 -2.9224
H 2.8730 0.9589 -1.3604
C 1.8578 -0.4072 0.7978
H 1.6752 0.6655 0.8844
H 1.9316 -0.7832 1.8184
C 3.1483 -0.6534 0.0256
H -0.1620 -1.3387 -1.8559
C -2.2074 0.4892 3.6025
H 0.9642 -0.6969 -4.1008
H -0.0829 1.3821 -3.7334
C 0.6784 -1.0726 0.1022
C 1.8805 -0.7826 -2.1538